# Calculated proton affinities (gas phase, 298.15 K, ±0.5 kcal/mol)

## C#CCOCC

ion formed: atom, proton affinity (kcal/mol)
C#CC[OH+]CC: O, 193.0

## C#Cc1ncc(F)cn1

C#Cc1ncc(F)c[nH+]1: N, 207.5

## CC(C)(C)c1cscn1

CC(C)(C)c1csc[nH+]1: N, 221.6